Molecules in contact, computed (isolated molecules, best geometry found, against the relaxed molecules far apart, ±0.4 kJ/mol)

pair: binding energy (kJ/mol), closest contact
CC=O with CC(C)(C)C: 8.7, H···H 2.58 Å
CN with CP: 12.8, N···H 2.79 Å
C=C(C)C1C=C1 with C#N: 17.6, C···H 2.51 Å
c1ccccc1 with OC=O: 20.2, C···H 2.44 Å
FC=C=CCCl with c1ccncc1: 20.3, H···N 2.51 Å
CC(=O)CC=S with OC=O: 27.8, O···H 1.84 Å

24
CC=O and CC(C)(C)C, binding energy 8.7 kJ/mol
C -2.4474 0.6717 -2.0672
C -3.1252 -0.1405 -1.0088
O -3.0479 0.0825 0.1754
H -3.1904 1.0344 -2.7784
H -1.7583 0.0320 -2.6209
H -1.9079 1.5035 -1.6252
H -3.7229 -0.9962 -1.3712
C 2.6339 -0.0478 0.4156
C 1.1304 -0.1281 0.6634
C 0.4925 1.2312 0.3881
C 0.8703 -0.5218 2.1150
C 0.5177 -1.1766 -0.2618
H 2.8436 0.2324 -0.6180
H 3.1123 -1.0094 0.6087
H 3.0953 0.6959 1.0670
H -0.5829 1.1973 0.5672
H 0.6605 1.5344 -0.6477
H 0.9228 1.9975 1.0350
H 1.3066 -1.4968 2.3381
H 1.3074 0.2081 2.7979
H -0.2008 -0.5741 2.3147
H 0.6750 -0.9094 -1.3089
H 0.9704 -2.1551 -0.0931
H -0.5550 -1.2650 -0.0850

14
CN and CP, binding energy 12.8 kJ/mol
C -0.2673 2.2663 0.2947
N 0.1348 1.1546 1.1550
H -1.2522 2.6156 0.5974
H 0.4159 3.1199 0.3036
H -0.3465 1.9100 -0.7304
H 0.2292 1.4710 2.1104
H 1.0447 0.8152 0.8717
C -0.2240 -2.1878 -0.0158
P 0.7873 -1.2137 -1.2117
H -0.6570 -1.4832 0.6913
H -1.0118 -2.7648 -0.4909
H 0.4316 -2.8624 0.5319
H 0.9917 -2.2209 -2.1812
H -0.2765 -0.6198 -1.9260

17
C=C(C)C1C=C1 and C#N, binding energy 17.6 kJ/mol
C 0.9472 1.1869 -0.5456
C 0.8003 -0.0385 -0.0282
C 1.5064 -1.2337 -0.5935
C -0.0847 -0.3186 1.1436
C -0.2652 0.7065 2.2324
C -1.2787 0.5540 1.4475
H 1.6020 1.3612 -1.3876
H 0.4339 2.0405 -0.1231
H 2.1101 -1.7170 0.1761
H 2.1528 -0.9626 -1.4249
H 0.7849 -1.9777 -0.9382
H -0.1340 -1.3697 1.4141
H 0.2287 1.2100 3.0412
H -2.2625 0.8322 1.1190
C -2.1532 -0.0852 -1.8438
N -3.2295 -0.4045 -2.1100
H -1.1587 0.2162 -1.5790